# Electron affinities of radicals, computed (gas phase, 298.15 K, ±0.6 kcal/mol)

radical	anion	electron affinity (kcal/mol)
[CH2]C(=O)c1cccc(S(=O)(=O)NCSC)c1	[CH2-]C(=O)c1cccc(S(=O)(=O)NCSC)c1	59.6
CSC[N]S(=O)(=O)c1cccc(C(C)=O)c1	CSC[N-]S(=O)(=O)c1cccc(C(C)=O)c1	83.7